Calculated conformers (isolated molecules, atoms numbered as in the SMILES, hydrogens last, ±0.4 kJ/mol)

**Cc1cc2ccc(CN)cc2o1**

conformer: shape | relative energy (kJ/mol)
1: C6-C7-C8-N9 87°; C7-C8-N9-H21 -58° | 0.0
2: C6-C7-C8-N9 146°; C7-C8-N9-H21 -66° | 0.2
3: C6-C7-C8-N9 49°; C7-C8-N9-H21 64° | 0.7

**Cc1cc2ccc(N(C)C)cc2o1**

1: C6-C7-N8-C9 -166° | 0.0
2: C6-C7-N8-C9 53° | 0.0
3: C6-C7-N8-C9 131° | 2.3

**Cc1cc2ccc(O)cc2o1**

1: C6-C7-O8-H18 0° | 0.0
2: C6-C7-O8-H18 -179° | 0.3